## Bond dissociation enthalpies, computed (isolated molecules, 298.15 K, some bonds left out, ±0.02 eV)

### CC(C)(C)COC[N+](=O)[O-]

| bond | radicals formed | bond dissociation enthalpy (eV) |
| --- | --- | --- |
| C-H | [CH2]C(C)(C)COC[N+](=O)[O-] + hydrogen atom ([H]) | 4.447 |
| C-H | CC(C)(C)[CH]OC[N+](=O)[O-] + hydrogen atom ([H]) | 4.248 |
| C-H | CC(C)(C)CO[CH][N+](=O)[O-] + hydrogen atom ([H]) | 4.031 |
| C-O | [CH2]C(C)(C)C + [O]C[N+](=O)[O-] | 3.875 |
| C-C | methyl radical ([CH3]) + C[C](C)COC[N+](=O)[O-] | 3.829 |
| C-C | tert-butyl radical (C[C](C)C) + [CH2]OC[N+](=O)[O-] | 3.811 |
| C-O | CC(C)(C)C[O] + [CH2][N+](=O)[O-] | 3.753 |
| C-N | [CH2]OCC(C)(C)C + O=[N+][O-] | 2.562 |

### C=CCCC(=S)OC[N+](=O)[O-]

| bond | radicals formed | bond dissociation enthalpy (eV) |
| --- | --- | --- |
| C-H | [CH]=CCCC(=S)OC[N+](=O)[O-] + hydrogen atom ([H]) | 4.817 |
| C-H | C=[C]CCC(=S)OC[N+](=O)[O-] + hydrogen atom ([H]) | 4.693 |
| C-C | vinyl radical ([CH]=C) + [CH2]CC(=S)OC[N+](=O)[O-] | 4.398 |
| C-H | C=CCCC(=S)O[CH][N+](=O)[O-] + hydrogen atom ([H]) | 4.321 |
| C-O | C=CCC[C]=S + [O]C[N+](=O)[O-] | 4.070 |
| C-C | [CH2]CC=C + O=[N+]([O-])CO[C]=S | 4.052 |
| C-H | C=CC[CH]C(=S)OC[N+](=O)[O-] + hydrogen atom ([H]) | 3.744 |
| C-H | C=C[CH]CC(=S)OC[N+](=O)[O-] + hydrogen atom ([H]) | 3.729 |
| C-C | allyl radical ([CH2]C=C) + [CH2]C(=S)OC[N+](=O)[O-] | 2.756 |
| C-O | C=CCCC([O])=S + [CH2][N+](=O)[O-] | 2.678 |
| C-N | [CH2]OC(=S)CCC=C + O=[N+][O-] | 2.500 |

### COC(=O)C(N)O

| bond | radicals formed | bond dissociation enthalpy (eV) |
| --- | --- | --- |
| O-H | COC(=O)C(N)[O] + hydrogen atom ([H]) | 4.720 |
| N-H | COC(=O)C([NH])O + hydrogen atom ([H]) | 4.475 |
| C-O | methoxy radical (C[O]) + NC(O)[C]=O | 4.417 |
| C-H | [CH2]OC(=O)C(N)O + hydrogen atom ([H]) | 4.337 |
| C-C | CO[C]=O + N[CH]O | 3.834 |
| C-O | COC(=O)[CH]N + hydroxyl radical ([OH]) | 3.478 |
| C-H | COC(=O)[C](N)O + hydrogen atom ([H]) | 3.396 |
| C-N | COC(=O)[CH]O + amino radical ([NH2]) | 3.278 |